Reaction enthalpies from bond strengths (computed, gas phase, 298.15 K, bond dissociation enthalpies in kJ/mol, machine-learned potential, ±2 kJ/mol)

C=Cc1cocc1F + [H][H] (hydrogen) → C=C (ethylene) + Fc1ccoc1; broken C-C in C=Cc1cocc1F 523, H-H in [H][H] (hydrogen) 435; formed C-H in C=C (ethylene) 462, C-H in Fc1ccoc1 508; ΔH 958 - 970 = -12 kJ/mol

C=Cc1cocc1OC + F (hydrogen fluoride) → COc1cocc1F + C=C (ethylene); broken C-C in C=Cc1cocc1OC 523, F-H in F (hydrogen fluoride) 570; formed C-F in COc1cocc1F 528, C-H in C=C (ethylene) 462; ΔH 1093 - 990 = 103 kJ/mol

C=Cc1cocc1SC + C (methane) → CSC (dimethyl sulfide) + C=Cc1ccoc1; broken S-C in C=Cc1cocc1SC 387, C-H in C (methane) 438; formed S-C in CSC (dimethyl sulfide) 304, C-H in C=Cc1ccoc1 502; ΔH 825 - 806 = 19 kJ/mol

CC(=O)Nc1cocc1C + S (hydrogen sulfide) → CS (methanethiol) + Cc1cocc1NC=O; broken C-C in CC(=O)Nc1cocc1C 373, S-H in S (hydrogen sulfide) 380; formed C-S in CS (methanethiol) 311, C-H in Cc1cocc1NC=O 398; ΔH 753 - 709 = 44 kJ/mol